## Computed tautomeric equilibria (isolated molecules, 298.15 K, from a machine-learned potential, ±1.7 kJ/mol)

tautomer A	tautomer B	ΔH (A to B) (kJ/mol)	ΔG (A to B) (kJ/mol)
C=C=COC(C)=O	C=C=COC(=C)O	109	112
C=C=C[N+](=O)[O-]	C=C=C=[N+]([O-])O	122	118
CC#CC=C=CC(C)=O	C=C(O)C=C=CC#CC	47	50
CC(=O)C=C=CN(C)C	C=C(O)C=C=CN(C)C	42	46
CC(=O)NC=C=CC=O	CC(O)=NC=C=CC=O	45	52
CC(=O)NC=C=CC=O	C=C(O)NC=C=CC=O	102	103
CC(=O)NC=C=CCO	CC(O)=NC=C=CCO	45	47
CC(=O)NC=C=CCO	C=C(O)NC=C=CCO	108	105
CC(=O)OC=C=CCl	C=C(O)OC=C=CCl	116	120
CC=C=CCC(=O)O	CC=C=CC=C(O)O	77	79